Conformers of COC(C)(C)CBr (computed, isolated molecules, atoms numbered as in the SMILES, hydrogens last, machine-learned potential, ±0.004 eV):

| conformer | shape | ΔE (eV) |
| --- | --- | --- |
| 1 | C1-O2-C3-C4 63°; O2-C3-C6-Br7 -179° | 0.000 |
| 2 | C1-O2-C3-C4 -175°; O2-C3-C6-Br7 -53° | 0.005 |
| 3 | C1-O2-C3-C4 -45°; O2-C3-C6-Br7 179° | 0.010 |
| 4 | C1-O2-C3-C4 -68°; O2-C3-C6-Br7 -85° | 0.071 |